Bond dissociation enthalpies (calculated, isolated molecules, 298.15 K, ±0.6 kcal/mol)

CC(=O)OCC(O)OC(C)=O:

bond: radicals formed, bond dissociation enthalpy (kcal/mol)
- O-H: CC(=O)OCC([O])OC(C)=O + [H], 107.2
- C-O: CC(=O)O[CH]COC(C)=O + [OH], 101.5
- C-H: CC(=O)O[CH]C(O)OC(C)=O + [H], 101.2
- C-O: CC(=O)OCC([O])O + C[C]=O, 100.1
- C-O: C[C]=O + CC(=O)OC(O)C[O], 99.5
- C-H: [CH2]C(=O)OCC(O)OC(C)=O + [H], 98.6
- C-H: [CH2]C(=O)OC(O)COC(C)=O + [H], 98.5
- C-H: CC(=O)OC[C](O)OC(C)=O + [H], 97.7
- C-C: [CH3] + CC(=O)OC(O)CO[C]=O, 95.1
- C-C: CC(=O)OCC(O)O[C]=O + [CH3], 94.8
- C-C: [CH2]OC(C)=O + CC(=O)O[CH]O, 89.1
- C-O: CC([O])=O + [CH2]C(O)OC(C)=O, 89.0
- C-O: CC(=O)OC[CH]O + CC([O])=O, 87.8

C#Cc1cccc(C(=O)NCC(=O)O)c1:

- C-C: [C]#C + O=C(O)CNC(=O)c1c[c]ccc1, 139.6
- C-H: [C]#Cc1cccc(C(=O)NCC(=O)O)c1 + [H], 131.2
- C-H: C#Cc1[c]ccc(C(=O)NCC(=O)O)c1 + [H], 114.2
- C-H: C#Cc1c[c]cc(C(=O)NCC(=O)O)c1 + [H], 113.1
- C-H: C#Cc1[c]c(C(=O)NCC(=O)O)ccc1 + [H], 112.4
- O-H: C#Cc1cccc(C(=O)NCC([O])=O)c1 + [H], 111.8
- C-H: C#Cc1cc[c]c(C(=O)NCC(=O)O)c1 + [H], 111.7
- C-O: C#Cc1cccc(C(=O)NC[C]=O)c1 + [OH], 110.6
- N-H: C#Cc1cccc(C(=O)[N]CC(=O)O)c1 + [H], 110.4
- C-C: C#Cc1c[c]ccc1 + O=[C]NCC(=O)O, 102.2
- C-N: C#Cc1cccc([C]=O)c1 + [NH]CC(=O)O, 97.1
- C-N: C#Cc1cccc(C([NH])=O)c1 + [CH2]C(=O)O, 91.0
- C-C: C#Cc1cccc(C(=O)N[CH2])c1 + O=[C]O, 86.0
- C-H: C#Cc1cccc(C(=O)N[CH]C(=O)O)c1 + [H], 83.8